Bond lengths and angles (calculated, isolated molecules, atoms numbered as in the SMILES, hydrogens last)

OCc1cccc([C@@H](O)[C@@]23CCCC[C@@H]2SCS3)c1

bond	length (Å)
O1-C2	1.424
C2-C3	1.500
C3:C4	1.391
C4:C5	1.391
C5:C6	1.389
C6:C7	1.396
C7-C8	1.507
C8-O9	1.415
C8-C10	1.562
C10-C11	1.536
C11-C12	1.522
C12-C13	1.521
C13-C14	1.523
C14-C15	1.527
C15-S16	1.813
S16-C17	1.813
C17-S18	1.821
C7:C19	1.391
C19:C3	1.394
C15-C10	1.535
S18-C10	1.836

angle	value (degrees)
O1-C2-C3	108.5
C2-C3-C4	120.8
C2-C3-C19	119.7
C4-C3-C19	119.5
C3-C4-C5	120.2
C4-C5-C6	120.0
C5-C6-C7	120.4
C6-C7-C8	119.7
C6-C7-C19	119.2
C8-C7-C19	121.2
C7-C8-O9	108.1
C7-C8-C10	113.6
O9-C8-C10	110.0
C8-C10-C11	110.5

OCc1cccc([C@@H](O)[C@]23CCCC[C@H]2SCS3)c1

bond	length (Å)
O1-C2	1.421
C2-C3	1.505
C3:C4	1.391
C4:C5	1.392
C5:C6	1.388
C6:C7	1.397
C7-C8	1.513
C8-O9	1.427
C8-C10	1.552
C10-C11	1.537
C11-C12	1.521
C12-C13	1.520
C13-C14	1.522
C14-C15	1.527
C15-S16	1.811
S16-C17	1.803
C17-S18	1.821
C7:C19	1.392
C19:C3	1.396
C15-C10	1.542
S18-C10	1.833

angle	value (degrees)
O1-C2-C3	112.8
C2-C3-C4	120.9
C2-C3-C19	119.8
C4-C3-C19	119.3
C3-C4-C5	120.2
C4-C5-C6	120.1
C5-C6-C7	120.5
C6-C7-C8	120.2
C6-C7-C19	118.9
C8-C7-C19	120.9
C7-C8-O9	111.2
C7-C8-C10	114.5
O9-C8-C10	105.9
C8-C10-C11	110.3

OCc1cccc(CCC2CCCCC2)c1

bond	length (Å)
O1-C2	1.421
C2-C3	1.505
C3:C4	1.390
C4:C5	1.394
C5:C6	1.387
C6:C7	1.399
C7-C8	1.505
C8-C9	1.533
C9-C10	1.525
C10-C11	1.528
C11-C12	1.526
C12-C13	1.524
C13-C14	1.524
C14-C15	1.525
C7:C16	1.391
C16:C3	1.397
C15-C10	1.528

angle	value (degrees)
O1-C2-C3	112.9
C2-C3-C4	120.9
C2-C3-C16	119.9
C4-C3-C16	119.2
C3-C4-C5	120.1
C4-C5-C6	120.1
C5-C6-C7	120.7
C6-C7-C8	120.3
C6-C7-C16	118.5
C8-C7-C16	121.2
C7-C8-C9	112.7
C8-C9-C10	115.0
C9-C10-C11	112.7
C9-C10-C15	110.3